**Tautomers, computed (isolated molecules, 298.15 K, machine-learned potential, ±3 kJ/mol)**

tautomer A: tautomer B, ΔH (A to B) (kJ/mol), ΔG (A to B) (kJ/mol), B at equilibrium (%)
CC(=O)Nc1cccc(OCC#N)c1: CC(O)=Nc1cccc(OCC#N)c1, 40.2, 42.8, <1
CC(=O)Nc1cccc(OCC#N)c1: C=C(O)Nc1cccc(OCC#N)c1, 103.0, 105.4, <1